Bond lengths and angles of CN(C)/N=C\C=C\c1ccc(C#N)cc1 (calculated, gas phase, atoms numbered as in the SMILES, hydrogens last):

bond	length (Å)
C1-N2	1.457
N2-C3	1.462
N2-N4	1.425
N4=C5	1.284
C5-C6	1.452
C6=C7	1.344
C7-C8	1.462
C8:C9	1.399
C9:C10	1.386
C10:C11	1.394
C11-C12	1.433
C12#N13	1.158
C11:C14	1.398
C14:C15	1.383
C15:C8	1.401
C1-H16	1.088
C1-H17	1.096
C1-H18	1.086
C3-H19	1.087
C3-H20	1.088
C3-H21	1.096
C5-H22	1.085
C6-H23	1.081
C7-H24	1.086
C9-H25	1.082
C10-H26	1.080
C14-H27	1.080
C15-H28	1.080

angle	value (degrees)
C1-N2-C3	109.4
C1-N2-N4	106.7
C3-N2-N4	109.1
N2-N4-C5	114.7
N4-C5-C6	127.2
C5-C6-C7	121.1
C6-C7-C8	126.4
C7-C8-C9	118.8
C7-C8-C15	122.7
C9-C8-C15	118.5
C8-C9-C10	121.2
C9-C10-C11	119.5
C10-C11-C12	120.0
C10-C11-C14	120.0